## Calculated tautomers (gas phase, 298.15 K, ±0.018 to 0.04 eV)

tautomer A: tautomer B; ΔH (A to B) (eV); ΔG (A to B) (eV); B at equilibrium (%)
CON1CC(OC(C)=O)CC1=O: C=C(O)OC1C=C(O)N(OC)C1; 1.952; 1.979; <1
CON1CC(OC(C)=O)CC1=O: C=C(O)OC1CC(=O)N(OC)C1; 1.137; 1.166; <1
CON1CC(OC(C)=O)CC1=O: CON1CC(OC(C)=O)C=C1O; 0.801; 0.809; <1
CC(=O)Oc1ncccc1C(=O)O: C=C(O)Oc1ncccc1C(=O)O; 0.963; 0.991; <1
COc1ccc(S(C)(=O)=O)cc1S: COC1C=CC(S(C)(=O)=O)=CC1=S; 1.548; 1.552; <1
Sc1cccc(CCl)c1: S=C1C=CC=C(CCl)C1; 1.014; 1.022; <1
O=CC1CCC(Br)C(Cl)C1: OC=C1CCC(Br)C(Cl)C1; 0.378; 0.362; <1
O=C(Nc1ccccn1)C1CCC2Cc3cnncc3CC2C1: OC(=Nc1ccccn1)C1CCC2Cc3cnncc3CC2C1; 0.373; 0.406; <1
O=C(Nc1ccccn1)C1CCC2Cc3cnncc3CC2C1: O=C(N=c1cccc[nH]1)C1CCC2Cc3cnncc3CC2C1; 0.336; 0.373; <1
O=C(Nc1ccccn1)C1CCC2Cc3cnncc3CC2C1: OC(Nc1ccccn1)=C1CCC2Cc3cnncc3CC2C1; 0.931; 0.943; <1
O=C(Nc1ccccn1)C1CCC2Cc3cnncc3CC2C1: OC(N=c1cccc[nH]1)=C1CCC2Cc3cnncc3CC2C1; 1.371; 1.367; <1